Enthalpies of isomers of C13H18N2O2, calculated (isolated molecules, 298.15 K, ±3 kJ/mol)

isomer: relative enthalpy (kJ/mol)
CC(=O)NCN(C)C(=O)CCc1ccccc1: 0
COC1(C(=O)Nc2ccccn2)CCCCC1: 43
NCCNC(=O)[C@H](CC=O)Cc1ccccc1: 61
C=C(C)CNC(=O)[C@H](N)c1ccc(OC)cc1: 128
COC(CN(C)C)(OC)c1ccc(C#N)cc1: 230